**Reaction enthalpies from bond strengths, computed (isolated molecules, 298.15 K, bond dissociation enthalpies in kcal/mol, from a machine-learned potential, ±0.5 kcal/mol)**

CC(=O)OC(CN)C(=O)NCN(C)C + ClCl -> Cl + CC(=O)OC(C(=O)NCN(C)C)C(N)Cl
Broken: H-C in CC(=O)OC(CN)C(=O)NCN(C)C 92.0, Cl-Cl in ClCl 57.8
Formed: H-Cl in Cl 103.0, C-Cl in CC(=O)OC(C(=O)NCN(C)C)C(N)Cl 81.3
ΔH = 149.8 - 184.3 = -34.5 kcal/mol

O=COCS + ClCl -> O=COCl + SCCl
Broken: O-C in O=COCS 85.3, Cl-Cl in ClCl 57.8
Formed: O-Cl in O=COCl 49.5, C-Cl in SCCl 76.0
ΔH = 143.1 - 125.5 = 17.6 kcal/mol

N#CC1CC(C=O)CO1 + ClCl -> N#CC1CC(Cl)(C=O)CO1 + Cl
Broken: C-H in N#CC1CC(C=O)CO1 89.0, Cl-Cl in ClCl 57.8
Formed: C-Cl in N#CC1CC(Cl)(C=O)CO1 71.8, H-Cl in Cl 103.0
ΔH = 146.8 - 174.8 = -28.0 kcal/mol